Tautomeric equilibria, computed (isolated molecules, 298.15 K, ±1.9 kJ/mol)

tautomer A              tautomer B              ΔH (A to B) (kJ/mol)  ΔG (A to B) (kJ/mol)
CCC1CC=C(O)C(Br)C1      CCC1CCC(=O)C(Br)C1      -33                   -33
CCC1CCC(O)=C(Br)C1      CCC1CCC(=O)C(Br)C1      -25                   -25
CC#CC=C(O)SCCO          CC#CCC(=O)SCCO          -50                   -51
N#Cc1ccc(CCC=CO)cc1     N#Cc1ccc(CCCC=O)cc1     -38                   -38
C=C(O)CN(OC)C(=O)O      CON(CC(C)=O)C(=O)O      -45                   -48
CON(C=C(C)O)C(=O)O      CON(CC(C)=O)C(=O)O      -27                   -30
OC=C(C=CC1CO1)C(F)(F)F  O=CC(C=CC1CO1)C(F)(F)F  -10                   -11
C=CCNC(O)=C(Br)CBr      C=CCNC(=O)C(Br)CBr      -91                   -89
C=CCN=C(O)C(Br)CBr      C=CCNC(=O)C(Br)CBr      -60                   -60
C=CN1CC(CC)C=C1O        C=CN1CC(CC)CC1=O        -114                  -113
C=C(O)COC(=O)CF         CC(=O)COC(=O)CF         -43                   -48
CC(O)=COC(O)=CF         CC(=O)COC(=O)CF         -157                  -159
CC(O)=COC(=O)CF         CC(=O)COC(=O)CF         -36                   -37
CC(=O)COC(O)=CF         CC(=O)COC(=O)CF         -112                  -115